Binding of pairs of molecules (computed, gas phase, best geometry found, against the relaxed molecules far apart, ±0.4 kJ/mol)

pair                                              interaction energy (kJ/mol)
C1=CNC=CC1 with O (water)                         -20.3
CCCP(C)C with CN(C)C (trimethylamine)             -19.7
O=S(=O)(O)CS with Nc1ccccc1 (aniline)             -39.2
C1CCCC1 (cyclopentane) with CP (methylphosphine)  -9.8
OC1=CCCC1 with CC(C)=O (acetone)                  -35.2
C[SiH2]C with CSC (dimethyl sulfide)              -12.9